Calculated positions (Å), a relaxed molecule. Atoms in no particular order

atom x y z
H1 0.233 -2.950 1.200
H2 0.399 0.678 3.031
H3 1.566 0.661 -1.526
C4 0.071 -0.285 2.643
C5 -0.110 1.656 -2.290
H6 -1.014 -0.273 2.529
Br7 -2.044 1.485 -2.445
H8 0.342 -1.049 3.370
H9 -1.023 0.514 0.109
C10 0.481 0.559 -1.446
H11 -1.101 -1.952 0.587
H12 0.318 1.614 0.425
C13 -0.024 -2.120 0.542
H14 0.056 2.651 -1.885
P15 0.920 -0.629 1.052
C16 0.059 0.633 0.016
F17 0.413 1.611 -3.549
H18 0.208 -0.398 -1.891
H19 0.249 -2.409 -0.473

Bonds of each atom but hydrogen, with their lengths:
C4: H2 1.089, H6 1.091, H8 1.089, P15 1.836
C5: Br7 1.948, C10 1.505, H14 1.087, F17 1.364
Br7: C5 1.948
C10: H3 1.093, C5 1.505, C16 1.523, H18 1.090
C13: H1 1.090, H11 1.091, P15 1.837, H19 1.090
P15: C4 1.836, C13 1.837, C16 1.846
C16: H9 1.092, C10 1.523, H12 1.094, P15 1.846
F17: C5 1.364

SMILES: CP(C)CC[C@@H](F)Br

Atoms in the order of the SMILES: C4, P15, C13, C16, C10, C5, F17, Br7